## Geometry (calculated, gas phase, Å, at the energy minimum)

14
C4H6ClFOS
O -1.159 0.609 -0.116
H -0.084 1.823 1.885
H 1.694 -0.491 0.979
S 0.337 -1.261 -1.228
H 0.249 -0.687 1.970
H -0.684 -1.360 -3.351
H 1.428 1.334 2.697
C -0.180 -0.080 -0.001
F 1.615 2.095 0.850
H -1.374 -0.056 -2.331
C 0.883 1.342 1.756
Cl -2.418 -2.127 -1.962
C -1.032 -1.085 -2.363
C 0.723 -0.057 1.214
SMILES: O=C(CCF)SCCl